## Effects of one substituent, computed (isolated molecules, 298.15 K, ±0.02 eV)

### Bond dissociation enthalpy

substituent	molecule	product	bond dissociation enthalpy (eV)
phenyl	CSc1ccnc(-c2ccccc2)c1	CSc1[c]c(-c2ccccc2)ncc1 + [H]	4.816
cyclopropyl	CSc1ccnc(C2CC2)c1	CSc1[c]c(C2CC2)ncc1 + [H]	4.876
acetoxy	CSc1ccnc(OC(C)=O)c1	CSc1[c]c(OC(C)=O)ncc1 + [H]	4.876
benzyl	CSc1ccnc(Cc2ccccc2)c1	CSc1[c]c(Cc2ccccc2)ncc1 + [H]	4.880
hydroxymethyl	CSc1ccnc(CO)c1	CSc1[c]c(CO)ncc1 + [H]	4.891
ethynyl	C#Cc1cc(SC)ccn1	C#Cc1[c]c(SC)ccn1 + [H]	4.914
trifluoromethyl	CSc1ccnc(C(F)(F)F)c1	CSc1[c]c(C(F)(F)F)ncc1 + [H]	4.934
hydroxy	CSc1ccnc(O)c1	CSc1[c]c(O)ncc1 + [H]	4.960
nitro	CSc1ccnc([N+](=O)[O-])c1	CSc1[c]c([N+](=O)[O-])ncc1 + [H]	4.967
fluoro	CSc1ccnc(F)c1	CSc1[c]c(F)ncc1 + [H]	4.969
methylsulfonyl	CSc1ccnc(S(C)(=O)=O)c1	CSc1[c]c(S(C)(=O)=O)ncc1 + [H]	4.992
carboxy	CSc1ccnc(C(=O)O)c1	CSc1[c]c(C(=O)O)ncc1 + [H]	4.995

### Deprotonation enthalpy

substituent	molecule	product	deprotonation enthalpy (eV)
hydroxy	NC(O)C(=O)NCC(=O)O	[NH-]C(O)C(=O)NCC(=O)O	15.595
hydroxymethyl	NC(CO)C(=O)NCC(=O)O	[NH-]C(CO)C(=O)NCC(=O)O	15.596
methoxy	COC(N)C(=O)NCC(=O)O	COC([NH-])C(=O)NCC(=O)O	15.622
2-oxopropyl	CC(=O)CC(N)C(=O)NCC(=O)O	CC(=O)CC([NH-])C(=O)NCC(=O)O	15.634
phenyl	NC(C(=O)NCC(=O)O)c1ccccc1	[NH-]C(C(=O)NCC(=O)O)c1ccccc1	15.806
dimethylamino	CN(C)C(N)C(=O)NCC(=O)O	CN(C)C([NH-])C(=O)NCC(=O)O	16.227

### Hydration of the carbonyl group with O

substituent	molecule	product	reaction enthalpy (eV)
chloro	O=C(CCl)c1cccc(Cc2ccccc2)c1	OC(O)(CCl)c1cccc(Cc2ccccc2)c1	-0.290
mercapto	O=C(CS)c1cccc(Cc2ccccc2)c1	OC(O)(CS)c1cccc(Cc2ccccc2)c1	-0.288
methoxy	COCC(=O)c1cccc(Cc2ccccc2)c1	COCC(O)(O)c1cccc(Cc2ccccc2)c1	-0.284
bromo	O=C(CBr)c1cccc(Cc2ccccc2)c1	OC(O)(CBr)c1cccc(Cc2ccccc2)c1	-0.257
aminomethyl	NCCC(=O)c1cccc(Cc2ccccc2)c1	NCCC(O)(O)c1cccc(Cc2ccccc2)c1	-0.240
cyano	N#CCC(=O)c1cccc(Cc2ccccc2)c1	N#CCC(O)(O)c1cccc(Cc2ccccc2)c1	-0.229
vinyl	C=CCC(=O)c1cccc(Cc2ccccc2)c1	C=CCC(O)(O)c1cccc(Cc2ccccc2)c1	-0.217
ethynyl	C#CCC(=O)c1cccc(Cc2ccccc2)c1	C#CCC(O)(O)c1cccc(Cc2ccccc2)c1	-0.206
hydroxy	O=C(CO)c1cccc(Cc2ccccc2)c1	OCC(O)(O)c1cccc(Cc2ccccc2)c1	-0.194
hydroxymethyl	O=C(CCO)c1cccc(Cc2ccccc2)c1	OCCC(O)(O)c1cccc(Cc2ccccc2)c1	-0.128
methyl	CCC(=O)c1cccc(Cc2ccccc2)c1	CCC(O)(O)c1cccc(Cc2ccccc2)c1	-0.121
H	CC(=O)c1cccc(Cc2ccccc2)c1	CC(O)(O)c1cccc(Cc2ccccc2)c1	-0.120